## Calculated vibrations (isolated molecules, harmonic)

### NC(=O)c1nc(C2CC2)cs1, C7H8N2OS

Frequencies (harmonic, cm-1): 30, 65, 118, 126, 190, 219, 254, 319, 359, 406, 502, 512, 549, 615, 637, 701, 735, 761, 776, 794, 837, 867, 904, 943, 982, 1054, 1082, 1090, 1096, 1131, 1143, 1185, 1203, 1229, 1291, 1392, 1410, 1474, 1500, 1523, 1565, 1610, 1762, 3149, 3155, 3176, 3236, 3249, 3257, 3600, 3747
Zero-point energy: 3.937 eV
Entropy at 298.15 K (vibrations below 60 cm^-1 counted as 60): 424.0 J/(mol K)
Rotational constants (GHz): 2.180, 0.583, 0.476

### NC(=O)c1nc(C=O)cs1, C5H4N2O2S

Frequencies (harmonic, cm-1): 69, 97, 128, 195, 220, 241, 277, 341, 413, 498, 514, 600, 628, 654, 711, 737, 767, 814, 897, 989, 1014, 1094, 1133, 1173, 1323, 1396, 1420, 1506, 1528, 1615, 1756, 1766, 2979, 3261, 3600, 3745
Zero-point energy: 2.486 eV
Entropy at 298.15 K (vibrations below 60 cm^-1 counted as 60): 399.5 J/(mol K)
Rotational constants (GHz): 2.643, 0.736, 0.576

### NCc1csc(Cc2ccccc2)n1, C11H12N2S

Frequencies (harmonic, cm-1): 13, 27, 50, 68, 132, 182, 218, 256, 285, 335, 350, 390, 410, 468, 519, 567, 602, 629, 649, 689, 713, 726, 761, 777, 828, 859, 862, 893, 914, 925, 942, 989, 998, 1006, 1019, 1050, 1098, 1108, 1128, 1146, 1173, 1181, 1200, 1224, 1252, 1316, 1342, 1352, 1370, 1371, 1397, 1477, 1489, 1490, 1519, 1532, 1568, 1634, 1653, 1668, 3057, 3059, 3105, 3112, 3171, 3178, 3188, 3197, 3208, 3252, 3492, 3575
Zero-point energy: 5.727 eV
Entropy at 298.15 K (vibrations below 60 cm^-1 counted as 60): 472.7 J/(mol K)
Rotational constants (GHz): 1.082, 0.370, 0.307

### NCc1csc(N)n1, C4H7N3S

Frequencies (harmonic, cm-1): 72, 133, 224, 262, 285, 316, 362, 404, 536, 555, 606, 648, 684, 710, 737, 850, 898, 917, 985, 1108, 1121, 1144, 1188, 1322, 1370, 1372, 1397, 1489, 1566, 1583, 1650, 1670, 3054, 3104, 3259, 3493, 3570, 3575, 3683
Zero-point energy: 3.217 eV
Entropy at 298.15 K (vibrations below 60 cm^-1 counted as 60): 370.1 J/(mol K)
Rotational constants (GHz): 3.361, 1.228, 0.947

### NCc1csc([N+](=O)[O-])n1, C4H5N3O2S

Frequencies (harmonic, cm-1): 51, 69, 121, 168, 216, 260, 330, 377, 404, 488, 496, 578, 694, 740, 751, 789, 830, 862, 898, 909, 983, 1116, 1138, 1166, 1193, 1335, 1375, 1381, 1399, 1489, 1496, 1560, 1610, 1672, 3059, 3108, 3249, 3501, 3585
Zero-point energy: 2.817 eV
Entropy at 298.15 K (vibrations below 60 cm^-1 counted as 60): 402.8 J/(mol K)
Rotational constants (GHz): 2.119, 0.813, 0.607

### NCc1nc(C(=O)O)cs1, C5H6N2O2S

Frequencies (harmonic, cm-1): 62, 85, 135, 159, 210, 238, 291, 355, 416, 506, 552, 609, 629, 682, 682, 736, 767, 826, 841, 873, 949, 964, 1088, 1104, 1172, 1218, 1233, 1318, 1343, 1394, 1409, 1502, 1539, 1566, 1667, 1835, 3028, 3082, 3268, 3520, 3612, 3683
Zero-point energy: 3.171 eV
Entropy at 298.15 K (vibrations below 60 cm^-1 counted as 60): 403.6 J/(mol K)
Rotational constants (GHz): 2.815, 0.687, 0.558